Calculated electron affinities of radicals (isolated molecules, 298.15 K, ±2 kJ/mol)

| radical | anion | electron affinity (kJ/mol) |
| --- | --- | --- |
| c1cnc2c(c1)=N[N]N=2 | c1cnc2n[n-]nc2c1 | 371 |